Calculated geometry (gas phase, Å, at the energy minimum)

CO[C@H]1CO[C@H](CO)C1, C6H12O3:

Rotational constants (GHz): 3.586, 0.961, 0.861

21
CO[C@H]1CO[C@H](CO)C1
C -0.976 2.498 -1.294
O -0.675 1.898 -0.055
C 0.461 1.053 -0.118
C 0.865 0.719 1.320
O 0.483 -0.633 1.569
C -0.383 -1.062 0.518
C -0.291 -2.571 0.456
O 1.036 -3.007 0.247
C 0.129 -0.317 -0.702
H -1.220 1.759 -2.061
H -1.839 3.138 -1.138
H -0.136 3.104 -1.648
H 1.261 1.564 -0.661
H 1.940 0.799 1.476
H 0.345 1.393 2.001
H -1.415 -0.767 0.740
H -0.696 -2.989 1.382
H -0.886 -2.942 -0.377
H 1.564 -2.571 0.923
H -0.598 -0.261 -1.509
H 1.032 -0.807 -1.068

CO[C@H]1CO[C@@H](CO)C1, C6H12O3:

Rotational constants (GHz): 2.175, 1.604, 1.179

21
CO[C@H]1CO[C@@H](CO)C1
C 1.088 -1.285 -1.837
O 1.063 -1.094 -0.438
C -0.236 -1.192 0.117
C -0.081 -1.035 1.614
O 0.074 0.360 1.809
C -0.765 1.044 0.868
C 0.016 2.229 0.344
O 1.082 1.841 -0.496
C -1.131 0.008 -0.210
H 2.133 -1.325 -2.131
H 0.605 -0.462 -2.367
H 0.601 -2.226 -2.109
H -0.689 -2.145 -0.171
H 0.804 -1.536 1.997
H -0.973 -1.408 2.129
H -1.659 1.405 1.387
H -0.643 2.866 -0.247
H 0.379 2.808 1.199
H 1.469 1.042 -0.120
H -0.961 0.392 -1.212
H -2.176 -0.288 -0.126

CO[C@H]1CO[C@H](O)C1, C5H10O3:

Rotational constants (GHz): 4.491, 1.365, 1.196

18
CO[C@H]1CO[C@H](O)C1
C -0.853 1.316 -2.096
O -0.694 1.440 -0.701
C 0.250 0.519 -0.192
C 0.481 0.824 1.289
O -0.087 -0.261 2.025
C 0.034 -1.402 1.220
O 1.350 -1.911 1.230
C -0.260 -0.933 -0.191
H 0.101 1.464 -2.612
H -1.554 2.084 -2.408
H -1.251 0.336 -2.372
H 1.180 0.613 -0.761
H 1.545 0.904 1.510
H -0.029 1.737 1.582
H -0.668 -2.136 1.614
H 1.576 -2.100 2.144
H -1.337 -0.921 -0.350
H 0.214 -1.571 -0.931

CO[C@H]1CO[C@@H](O)C1, C5H10O3:

Rotational constants (GHz): 3.334, 1.712, 1.515

18
CO[C@H]1CO[C@@H](O)C1
C 1.203 -0.237 2.021
O 0.114 0.166 1.217
C 0.498 0.493 -0.114
C 0.696 -0.750 -0.975
O -0.583 -1.075 -1.517
C -1.542 -0.103 -1.131
O -2.338 -0.538 -0.071
C -0.708 1.126 -0.784
H 1.701 -1.123 1.620
H 1.935 0.570 2.109
H 0.806 -0.471 3.004
H 1.382 1.135 -0.093
H 1.389 -0.547 -1.795
H 1.070 -1.596 -0.400
H -2.215 0.037 -1.972
H -1.783 -0.541 0.717
H -0.396 1.629 -1.699
H -1.231 1.825 -0.139

CO[C@H]1CO[C@H](P(C)(C)=O)C1, C7H15O3P:

Rotational constants (GHz): 1.852, 0.559, 0.514

26
CO[C@H]1CO[C@H](P(C)(C)=O)C1
C 1.026 0.312 3.534
O 1.394 0.698 2.227
C 0.308 1.192 1.470
C 0.870 1.769 0.181
O 0.826 0.727 -0.802
C 0.223 -0.434 -0.226
P -0.738 -1.318 -1.498
C 0.477 -1.672 -2.774
C -1.813 -0.067 -2.217
O -1.438 -2.500 -0.953
C -0.596 0.074 0.950
H 0.363 -0.556 3.536
H 0.531 1.135 4.057
H 1.942 0.055 4.057
H -0.239 1.941 2.052
H 1.900 2.090 0.324
H 0.268 2.607 -0.173
H 0.998 -1.120 0.136
H -0.025 -2.090 -3.644
H 1.181 -2.408 -2.389
H 1.013 -0.765 -3.051
H -1.242 0.817 -2.495
H -2.589 0.201 -1.503
H -2.291 -0.490 -3.100
H -0.807 -0.699 1.684
H -1.543 0.500 0.614

CO[C@H]1CO[C@@H](SC)C1, C6H12O2S:

Rotational constants (GHz): 3.168, 0.759, 0.694

21
CO[C@H]1CO[C@@H](SC)C1
C -2.109 1.318 2.177
O -1.389 1.562 0.990
C -1.237 0.401 0.211
C -0.607 0.772 -1.122
O 0.009 -0.428 -1.564
C 0.624 -1.010 -0.428
S 2.311 -0.402 -0.162
C 3.043 -0.977 -1.703
C -0.242 -0.628 0.782
H -1.579 0.620 2.832
H -3.100 0.910 1.958
H -2.218 2.270 2.689
H -2.216 -0.065 0.051
H 0.132 1.561 -0.959
H -1.320 1.081 -1.879
H 0.672 -2.080 -0.617
H 3.051 -2.064 -1.745
H 2.492 -0.574 -2.548
H 4.066 -0.611 -1.730
H 0.352 -0.154 1.564
H -0.734 -1.501 1.203